Computed reaction thermochemistry (gas phase, 298.15 K, ±0.03 eV)

reaction                                                                        type                                              ΔH (eV)
CCCC(=O)OCC1CC1 + chlorine (ClCl) ⇌ CCCC(=O)OCC1CC1Cl + hydrogen chloride (Cl)  chlorination of a saturated carbon                -1.192
CCCC(=O)OCC1CC1 + chlorine (ClCl) ⇌ O=C(CCCCl)OCC1CC1 + hydrogen chloride (Cl)  chlorination of a saturated carbon                -1.280
CCCC(=O)OCC1CC1 + methane (C) ⇌ butane (CCCC) + O=COCC1CC1                      exchange of groups with methane                   0.431
CCCC(=O)OCC1CC1 + hydrogen ([H][H]) ⇌ CCCCOC(=O)CCC                             opening of the three-membered ring with hydrogen  -1.558
CCCC(=O)OCC1CC1 + hydrogen ([H][H]) ⇌ CCCC(=O)OCC(C)C                           opening of the three-membered ring with hydrogen  -1.643
CCCC(=O)OCC1CC1 + methane (C) ⇌ CC(=O)OCC1CC1 + propane (CCC)                   exchange of groups with methane                   0.121
CCCC(=O)OCC1CC1 + water (O) ⇌ CCCC(=O)O + hydroxymethylcyclopropane (OCC1CC1)   hydrolysis of the C(=O)-O bond                    0.176